## Reaction enthalpies from bond strengths, computed (isolated molecules, 298.15 K, bond dissociation enthalpies in kJ/mol, ±2 kJ/mol)

C=CCNC(=O)NCC(C)=O + [H][H] -> CC(C)=O + C=CCNC(N)=O: ΔH -57.3 kJ/mol
  broken: C-N in C=CCNC(=O)NCC(C)=O 360.9, H-H in [H][H] 435.4
  formed: C-H in CC(C)=O 403.2, N-H in C=CCNC(N)=O 450.4

OCc1ccc(C2CO2)o1 + CCl -> C + OCc1oc(C2CO2)cc1Cl: ΔH -9.9 kJ/mol
  broken: H-C in OCc1ccc(C2CO2)o1 503.4, C-Cl in CCl 349.7
  formed: H-C in C 438.0, C-Cl in OCc1oc(C2CO2)cc1Cl 425.0